Vibrations, computed (isolated molecules, harmonic)

CC(=O)O/C(CCO)=N/O, C5H9NO4

Frequencies (harmonic, cm-1): 49, 63, 69, 92, 139, 181, 199, 306, 332, 370, 403, 427, 450, 557, 569, 606, 630, 695, 816, 890, 918, 974, 1007, 1049, 1073, 1074, 1099, 1201, 1238, 1260, 1288, 1372, 1404, 1407, 1416, 1444, 1472, 1479, 1486, 1517, 1723, 1809, 3046, 3062, 3069, 3109, 3127, 3145, 3187, 3766, 3844
Zero-point energy: 94.2 kcal/mol
Entropy at 298.15 K (vibrations below 60 cm^-1 counted as 60): 436.4 J/(mol K)
Rotational constants (GHz): 1.724, 1.074, 0.792

CC(=O)O/C(CCO)=N\O, C5H9NO4

Frequencies (harmonic, cm-1): 48, 66, 90, 103, 154, 170, 203, 278, 318, 360, 386, 436, 468, 547, 571, 599, 652, 687, 863, 873, 927, 970, 988, 1040, 1072, 1079, 1106, 1207, 1235, 1252, 1288, 1371, 1401, 1412, 1427, 1439, 1473, 1479, 1486, 1512, 1716, 1811, 3032, 3067, 3069, 3104, 3127, 3146, 3187, 3766, 3846
Zero-point energy: 94.2 kcal/mol
Entropy at 298.15 K (vibrations below 60 cm^-1 counted as 60): 432.9 J/(mol K)
Rotational constants (GHz): 1.688, 1.185, 0.849

CC(=O)O/C(CCc1ccccc1)=N\O, C11H13NO3

Frequencies (harmonic, cm-1): 27, 47, 58, 73, 98, 115, 125, 160, 206, 239, 297, 342, 364, 393, 410, 420, 441, 493, 554, 576, 584, 628, 656, 693, 710, 756, 781, 834, 860, 908, 938, 948, 978, 989, 1005, 1012, 1020, 1028, 1044, 1051, 1072, 1105, 1172, 1191, 1202, 1223, 1229, 1246, 1290, 1327, 1354, 1372, 1383, 1410, 1429, 1477, 1483, 1485, 1486, 1495, 1534, 1631, 1653, 1731, 1821, 3041, 3061, 3070, 3091, 3128, 3140, 3171, 3174, 3182, 3186, 3196, 3207, 3843
Zero-point energy: 141.7 kcal/mol
Entropy at 298.15 K (vibrations below 60 cm^-1 counted as 60): 505.3 J/(mol K)
Rotational constants (GHz): 1.018, 0.448, 0.398

CC(=O)O/C(CS(C)(=O)=O)=N/O, C5H9NO5S

Frequencies (harmonic, cm-1): 48, 69, 94, 99, 119, 132, 161, 201, 229, 274, 315, 334, 351, 383, 407, 451, 460, 497, 564, 576, 610, 694, 726, 814, 843, 903, 937, 989, 997, 1010, 1043, 1068, 1145, 1192, 1221, 1262, 1312, 1360, 1382, 1406, 1415, 1441, 1458, 1470, 1480, 1486, 1716, 1845, 3058, 3066, 3082, 3147, 3167, 3169, 3176, 3186, 3842
Zero-point energy: 97.0 kcal/mol
Entropy at 298.15 K (vibrations below 60 cm^-1 counted as 60): 476.6 J/(mol K)
Rotational constants (GHz): 1.055, 0.763, 0.551

CC(=O)O/C(CS(C)(=O)=O)=N\O, C5H9NO5S

Frequencies (harmonic, cm-1): 42, 68, 92, 102, 122, 130, 178, 203, 238, 265, 291, 322, 353, 379, 399, 415, 460, 513, 556, 578, 660, 716, 722, 802, 852, 913, 950, 985, 990, 1025, 1038, 1070, 1153, 1192, 1223, 1264, 1317, 1359, 1382, 1409, 1416, 1444, 1459, 1470, 1480, 1486, 1716, 1841, 3059, 3068, 3073, 3146, 3157, 3167, 3178, 3188, 3841
Zero-point energy: 97.1 kcal/mol
Entropy at 298.15 K (vibrations below 60 cm^-1 counted as 60): 476.5 J/(mol K)
Rotational constants (GHz): 1.287, 0.653, 0.536

CC(=O)O/C(C[S@](C)=O)=N/O, C5H9NO4S

Frequencies (harmonic, cm-1): 62, 80, 93, 117, 129, 138, 170, 209, 234, 302, 332, 341, 364, 392, 402, 458, 554, 566, 599, 678, 694, 749, 838, 877, 925, 964, 1000, 1004, 1042, 1066, 1106, 1177, 1213, 1248, 1305, 1344, 1402, 1412, 1443, 1452, 1481, 1481, 1487, 1713, 1848, 3045, 3065, 3080, 3147, 3152, 3156, 3162, 3185, 3846
Zero-point energy: 93.4 kcal/mol
Entropy at 298.15 K (vibrations below 60 cm^-1 counted as 60): 462.1 J/(mol K)
Rotational constants (GHz): 1.132, 0.957, 0.663